**Vibrations, computed (gas phase, harmonic)**

CC(=O)CSC(=O)C[N+](=O)[O-], C5H7NO4S

Frequencies (harmonic, cm-1): 24, 31, 43, 64, 87, 135, 152, 210, 238, 288, 356, 453, 456, 499, 523, 589, 616, 692, 764, 818, 834, 871, 949, 980, 985, 1032, 1065, 1182, 1195, 1212, 1310, 1356, 1394, 1405, 1429, 1453, 1474, 1485, 1626, 1753, 1794, 3044, 3066, 3102, 3116, 3130, 3168, 3175
Zero-point energy: 79.5 kcal/mol
Entropy at 298.15 K (vibrations below 60 cm^-1 counted as 60): 465.9 J/(mol K)
Rotational constants (GHz): 1.908, 0.511, 0.467

CC(=O)CSC(=O)Cc1ccccc1, C11H12O2S

Frequencies (harmonic, cm-1): 20, 22, 34, 50, 75, 105, 132, 208, 215, 225, 288, 362, 405, 409, 473, 497, 503, 515, 556, 624, 628, 691, 715, 738, 778, 815, 834, 854, 858, 930, 948, 988, 1007, 1010, 1019, 1036, 1050, 1051, 1108, 1174, 1176, 1201, 1208, 1225, 1250, 1270, 1301, 1334, 1365, 1398, 1435, 1472, 1480, 1483, 1489, 1532, 1634, 1651, 1747, 1771, 3044, 3059, 3066, 3115, 3128, 3152, 3167, 3176, 3181, 3190, 3200, 3210
Zero-point energy: 128.7 kcal/mol
Entropy at 298.15 K (vibrations below 60 cm^-1 counted as 60): 501.4 J/(mol K)
Rotational constants (GHz): 0.963, 0.397, 0.347

CC(=O)NCC(=O)SCC=O, C6H9NO3S

Frequencies (harmonic, cm-1): 22, 36, 53, 60, 65, 73, 99, 207, 236, 282, 318, 366, 412, 464, 482, 496, 549, 593, 625, 680, 720, 829, 854, 993, 1000, 1036, 1059, 1062, 1107, 1159, 1201, 1250, 1263, 1298, 1366, 1406, 1411, 1429, 1440, 1477, 1496, 1548, 1751, 1766, 1778, 2963, 3055, 3070, 3076, 3131, 3134, 3154, 3166, 3664
Zero-point energy: 94.7 kcal/mol
Entropy at 298.15 K (vibrations below 60 cm^-1 counted as 60): 486.3 J/(mol K)
Rotational constants (GHz): 2.009, 0.469, 0.420

CC(=O)NCC(=O)SCCC(=O)O, C7H11NO4S

Frequencies (harmonic, cm-1): 49, 55, 64, 84, 97, 99, 121, 150, 183, 235, 271, 278, 336, 361, 444, 461, 485, 497, 502, 579, 606, 655, 682, 700, 753, 815, 822, 862, 926, 978, 1001, 1014, 1031, 1044, 1062, 1147, 1149, 1211, 1255, 1271, 1310, 1317, 1342, 1375, 1407, 1412, 1452, 1460, 1479, 1480, 1496, 1555, 1741, 1760, 1813, 3060, 3072, 3076, 3080, 3131, 3132, 3140, 3143, 3161, 3603, 3650
Zero-point energy: 117.2 kcal/mol
Entropy at 298.15 K (vibrations below 60 cm^-1 counted as 60): 502.8 J/(mol K)
Rotational constants (GHz): 1.106, 0.535, 0.420

CC(=O)NCC(=O)SCO, C5H9NO3S

Frequencies (harmonic, cm-1): 25, 46, 64, 69, 89, 142, 202, 243, 280, 370, 388, 426, 489, 500, 554, 568, 596, 628, 683, 696, 855, 921, 993, 1035, 1060, 1093, 1121, 1161, 1217, 1263, 1297, 1338, 1364, 1405, 1427, 1441, 1477, 1482, 1496, 1550, 1721, 1765, 3054, 3065, 3075, 3129, 3134, 3146, 3169, 3659, 3781
Zero-point energy: 92.6 kcal/mol
Entropy at 298.15 K (vibrations below 60 cm^-1 counted as 60): 454.7 J/(mol K)
Rotational constants (GHz): 2.377, 0.619, 0.550

CC(=O)NCSC(=O)C[S@@](C)=O, C6H11NO3S2

Frequencies (harmonic, cm-1): 39, 45, 63, 83, 87, 118, 123, 161, 202, 232, 238, 314, 327, 336, 394, 396, 453, 514, 571, 597, 604, 665, 675, 694, 700, 756, 827, 874, 959, 982, 991, 1019, 1057, 1066, 1117, 1141, 1153, 1251, 1255, 1281, 1328, 1334, 1404, 1446, 1450, 1461, 1471, 1481, 1492, 1528, 1703, 1768, 3046, 3048, 3077, 3112, 3124, 3148, 3152, 3167, 3172, 3183, 3611
Zero-point energy: 110.2 kcal/mol
Entropy at 298.15 K (vibrations below 60 cm^-1 counted as 60): 503.6 J/(mol K)
Rotational constants (GHz): 1.075, 0.510, 0.421